## Calculated isomers of C9H11FOSi (gas phase, 298.15 K, ±2 kJ/mol)

{"isomer": "O/C(=C\\[SiH3])Cc1ccc(F)cc1", "enthalpy_above_the_lowest_of_these_kj_per_mol": 71.5}
{"isomer": "Fc1ccc(CO/C=C/[SiH3])cc1", "enthalpy_above_the_lowest_of_these_kj_per_mol": 128.1}
{"isomer": "Fc1ccc(C[SiH2][C@@H]2CO2)cc1", "enthalpy_above_the_lowest_of_these_kj_per_mol": 142.1}
{"isomer": "CC(=O)[SiH2]Cc1ccc(F)cc1", "enthalpy_above_the_lowest_of_these_kj_per_mol": 39.5}
{"isomer": "O=C[C@@H](C[SiH3])c1ccc(F)cc1", "enthalpy_above_the_lowest_of_these_kj_per_mol": 65.4}
{"isomer": "O[C@@H]([SiH3])/C=C/c1ccc(F)cc1", "enthalpy_above_the_lowest_of_these_kj_per_mol": 115.6}
{"isomer": "CC(=O)C[SiH2]c1ccc(F)cc1", "enthalpy_above_the_lowest_of_these_kj_per_mol": 0.0}
{"isomer": "O=C(C[SiH3])Cc1ccc(F)cc1", "enthalpy_above_the_lowest_of_these_kj_per_mol": 33.2}